Enthalpies of isomers, computed (gas phase, 298.15 K)

C12H19ClN4O4S (±4 kJ/mol):

isomer: enthalpy above the lowest of these (kJ/mol)
CS(=O)(=O)CCO[C@]1(Cl)c2[nH]ncc2NCCC[C@@H]1/C=N\O: 0.0
CO[C@H]1C[C@](Cl)(/C=N/O)[C@H]([C@H](O)SCNO)Cc2[nH]cnc21: 75.6

C8H10O2S2 (±2 kJ/mol):

CS(=O)(=O)[C@H]1C[C@@H]1c1cccs1: 134.1
O=C(Cc1cccs1)C[C@H](O)S: 46.9
CC(=O)O[C@H](CS)c1cccs1: 0.0

C4H9BO3S2 (±1.9 kJ/mol):

CSCC(=S)OCB(O)O: 8.0
OB(O)CSSC[C@H]1CO1: 63.1
CSCOC(=S)CB(O)O: 0.0

C8H15N2OP (±0.9 kJ/mol):

COC[P@](C)[C@]1(C#N)CCCN1: 4.0
COC[P@](C)[C@@]1(C#N)CCCN1: 0.0

C9H7ClF3N (±1 kJ/mol):

FC(F)(F)c1ccc([C@H]2N[C@H]2Cl)cc1: 4.6
FC(F)(F)c1ccc([C@H]2N[C@@H]2Cl)cc1: 0.0

C10H15NO (±0.9 kJ/mol):

C#CC/C=C\N[C@H](C=C)CCO: 0.0
C#CC/C=C/N[C@H](C=C)CCO: 0.8